Calculated bonds broken and formed (gas phase, 298.15 K, bond dissociation enthalpies in kcal/mol, ±0.5 kcal/mol):

O=C(C[N+](=O)[O-])OCC(F)(F)F + hydrogen ([H][H]) → O=CC[N+](=O)[O-] + OCC(F)(F)F
Broken: C-O in O=C(C[N+](=O)[O-])OCC(F)(F)F 98.8, H-H in hydrogen ([H][H]) 104.1
Formed: C-H in O=CC[N+](=O)[O-] 90.5, O-H in OCC(F)(F)F 107.5
ΔH = 202.9 - 198.0 = 4.9 kcal/mol